**Conformers (calculated, isolated molecules, atoms numbered as in the SMILES, hydrogens last, machine-learned potential, ±0.4 kJ/mol)**

CC(=O)ON1CC[C@@H](F)C1

conformer: shape | relative energy (kJ/mol)
- 1: C1-C2-O4-N5 -176°; C2-O4-N5-C6 -87° | 0.0
- 2: C1-C2-O4-N5 -177°; C2-O4-N5-C6 166° | 0.3
- 3: C1-C2-O4-N5 173°; C2-O4-N5-C6 87° | 2.4
- 4: C1-C2-O4-N5 0°; C2-O4-N5-C6 -125° | 4.1
- 5: C1-C2-O4-N5 180°; C2-O4-N5-C6 128° | 6.8

COC(=O)[C@@H](O[C@@H]1NC[C@@H](C#N)C[C@@H]1SC)c1cnccc1Br

- 1: C1-O2-C3-O4 -1°; O2-C3-C5-O6 -167°; C3-C5-O6-C7 -167°; C5-O6-C7-N8 -101°; C13-C14-S15-C16 -39°; O6 on C7 axial; C11 on C10 axial; S15 on C14 equatorial | 0.0
- 2: C1-O2-C3-O4 -2°; O2-C3-C5-O6 157°; C3-C5-O6-C7 -166°; C5-O6-C7-N8 -89°; C13-C14-S15-C16 88°; O6 on C7 axial; C11 on C10 axial; S15 on C14 equatorial | 3.1
- 3: C1-O2-C3-O4 -2°; O2-C3-C5-O6 178°; C3-C5-O6-C7 -77°; C5-O6-C7-N8 -69°; C13-C14-S15-C16 48°; O6 on C7 equatorial; C11 on C10 equatorial; S15 on C14 axial | 4.5
- 4: C1-O2-C3-O4 0°; O2-C3-C5-O6 -166°; C3-C5-O6-C7 -170°; C5-O6-C7-N8 -130°; C13-C14-S15-C16 159°; O6 on C7 axial; C11 on C10 axial; S15 on C14 equatorial | 4.7
- 5: C1-O2-C3-O4 1°; O2-C3-C5-O6 19°; C3-C5-O6-C7 -170°; C5-O6-C7-N8 -124°; C13-C14-S15-C16 156°; O6 on C7 axial; C11 on C10 axial; S15 on C14 equatorial | 5.7

COC(=O)[C@@H](O[C@@H]1NC[C@H](C#N)C[C@@H]1SC)c1cnccc1Br

- 1: C1-O2-C3-O4 -2°; O2-C3-C5-O6 116°; C3-C5-O6-C7 -56°; C5-O6-C7-N8 -54°; C13-C14-S15-C16 -44°; O6 on C7 axial; C11 on C10 equatorial; S15 on C14 equatorial | 0.0
- 2: C1-O2-C3-O4 -1°; O2-C3-C5-O6 -28°; C3-C5-O6-C7 -169°; C5-O6-C7-N8 -130°; C13-C14-S15-C16 162°; O6 on C7 axial; C11 on C10 equatorial; S15 on C14 equatorial | 0.3
- 3: C1-O2-C3-O4 -2°; O2-C3-C5-O6 158°; C3-C5-O6-C7 -175°; C5-O6-C7-N8 -116°; C13-C14-S15-C16 87°; O6 on C7 axial; C11 on C10 equatorial; S15 on C14 equatorial | 0.9
- 4: C1-O2-C3-O4 0°; O2-C3-C5-O6 -166°; C3-C5-O6-C7 -170°; C5-O6-C7-N8 -128°; C13-C14-S15-C16 160°; O6 on C7 axial; C11 on C10 equatorial; S15 on C14 equatorial | 1.7
- 5: C1-O2-C3-O4 0°; O2-C3-C5-O6 -51°; C3-C5-O6-C7 -144°; C5-O6-C7-N8 -55°; C13-C14-S15-C16 45°; O6 on C7 equatorial; C11 on C10 axial; S15 on C14 axial | 17.6

COC(=O)[C@@H](O[C@@H]1NC[C@H](C#N)C[C@H]1SC)c1cnccc1Br

- 1: C1-O2-C3-O4 -2°; O2-C3-C5-O6 -163°; C3-C5-O6-C7 -87°; C5-O6-C7-N8 -67°; C13-C14-S15-C16 -79°; O6 on C7 axial; C11 on C10 equatorial; S15 on C14 axial | 0.0
- 2: C1-O2-C3-O4 2°; O2-C3-C5-O6 54°; C3-C5-O6-C7 -102°; C5-O6-C7-N8 -57°; C13-C14-S15-C16 -72°; O6 on C7 axial; C11 on C10 equatorial; S15 on C14 axial | 8.0
- 3: C1-O2-C3-O4 0°; O2-C3-C5-O6 -179°; C3-C5-O6-C7 98°; C5-O6-C7-N8 -65°; C13-C14-S15-C16 -69°; O6 on C7 axial; C11 on C10 equatorial; S15 on C14 axial | 12.2
- 4: C1-O2-C3-O4 2°; O2-C3-C5-O6 73°; C3-C5-O6-C7 -154°; C5-O6-C7-N8 -152°; C13-C14-S15-C16 -159°; O6 on C7 axial; C11 on C10 equatorial; S15 on C14 axial | 14.1
- 5: C1-O2-C3-O4 1°; O2-C3-C5-O6 42°; C3-C5-O6-C7 -170°; C5-O6-C7-N8 -98°; C13-C14-S15-C16 -169°; O6 on C7 axial; C11 on C10 equatorial; S15 on C14 axial | 16.0

CN[C@@](C#N)(C#C[C@H]1CSCN(/C(=N/O)[N+](=O)[O-])C1)C(C)C

- 1: C1-N2-C3-C4 -63°; C11-N12-C13-N14 8°; C13-N14-O15-H32 174°; N12-C13-N16-O17 -82°; N2-C3-C20-C21 -179° | 0.0
- 2: C1-N2-C3-C4 -61°; C11-N12-C13-N14 -7°; C13-N14-O15-H32 178°; N12-C13-N16-O17 99°; N2-C3-C20-C21 63° | 2.5
- 3: C1-N2-C3-C4 176°; C11-N12-C13-N14 9°; C13-N14-O15-H32 175°; N12-C13-N16-O17 97°; N2-C3-C20-C21 177° | 7.6
- 4: C1-N2-C3-C4 24°; C11-N12-C13-N14 -140°; C13-N14-O15-H32 -178°; N12-C13-N16-O17 76°; N2-C3-C20-C21 179° | 10.7
- 5: C1-N2-C3-C4 50°; C11-N12-C13-N14 8°; C13-N14-O15-H32 175°; N12-C13-N16-O17 -83°; N2-C3-C20-C21 77° | 12.9

CN[C@@](C#N)(C#C[C@H]1CSCN(/C(=N\O)[N+](=O)[O-])C1)C(C)C

- 1: C1-N2-C3-C4 -58°; C11-N12-C13-N14 40°; C13-N14-O15-H32 177°; N12-C13-N16-O17 44°; N2-C3-C20-C21 176° | 0.0
- 2: C1-N2-C3-C4 -57°; C11-N12-C13-N14 -53°; C13-N14-O15-H32 -177°; N12-C13-N16-O17 -41°; N2-C3-C20-C21 176° | 4.7
- 3: C1-N2-C3-C4 -177°; C11-N12-C13-N14 -139°; C13-N14-O15-H32 178°; N12-C13-N16-O17 32°; N2-C3-C20-C21 52° | 4.9
- 4: C1-N2-C3-C4 -61°; C11-N12-C13-N14 141°; C13-N14-O15-H32 -177°; N12-C13-N16-O17 143°; N2-C3-C20-C21 176° | 11.3